# Calculated enthalpies of isomers (isolated molecules, 298.15 K)

## C14H22N4O2S2 (±1.3 kJ/mol)

isomer: relative enthalpy (kJ/mol)
Nc1ncc(S(=O)(=O)[C@]23CCCCCN[C@H]2CCSC3)cn1: 6
Nc1ncc(S(=O)(=O)[C@]23CCCCCN[C@@H]2CCSC3)cn1: 0

## C5H11ClO3 (±0.8 kJ/mol)

COCC[C@H](O)[C@H](O)Cl: 2
COCC[C@H](O)[C@@H](O)Cl: 0

## C13H23N7OSi (±1.3 kJ/mol)

C[Si](C)(C)[C@H](N[C@@H]1CCNc2nnoc2CC1)c1c[nH]nn1: 8
C[Si](C)(C)[C@H](N[C@H]1CCNc2nnoc2CC1)c1c[nH]nn1: 0

## C6H11NO3 (±1.9 kJ/mol)

CN(C)CC(=O)OCC=O: 187
CC(=O)CC(=O)OCCN: 102
CC(C)OC(=O)CC(N)=O: 0

## C6H12BNO6 (±1 kJ/mol)

COC(=O)OB(O)[C@]1(C)NCO[C@H]1O: 12
COC(=O)OB(O)[C@]1(C)NCO[C@@H]1O: 0

## C7H12BrN3O2 (±2 kJ/mol)

CCN(c1ncon1)[C@H](Br)CCO: 62
NCCOc1nc(CCO)[nH]c1Br: 0